Proton affinities, calculated (isolated molecules, 298.15 K, ±1.8 kJ/mol)

**C=CCC1CO1**

ion formed,atom,proton affinity (kJ/mol)
C=CCC1C[OH+]1,O,822

**CN(CBr)C(=O)CF**

ion formed,atom,proton affinity (kJ/mol)
CN(CBr)C(=[OH+])CF,O,864

**NC1CC=CCC1**

ion formed,atom,proton affinity (kJ/mol)
[NH3+]C1CC=CCC1,N,934